Computed tautomeric equilibria (gas phase, 298.15 K, machine-learned potential, ±0.2 kcal/mol)

| tautomer A | tautomer B | ΔH (A to B) (kcal/mol) | ΔG (A to B) (kcal/mol) |
| --- | --- | --- | --- |
| C=CC(=C)S | C=CC(C)=S | -3.1 | -3.0 |